## Computed conformers of CC(=O)N/C(C)=C/Cl (isolated molecules, atoms numbered as in the SMILES, hydrogens last, ±0.1 kcal/mol)

conformer: shape | energy above the lowest (kcal/mol)
1: C1-C2-N4-C5 -176°; C2-N4-C5-C6 178° | 0.00
2: C1-C2-N4-C5 178°; C2-N4-C5-C6 3° | 2.03
3: C1-C2-N4-C5 0°; C2-N4-C5-C6 179° | 4.22
4: C1-C2-N4-C5 -1°; C2-N4-C5-C6 1° | 5.35